Computed electron affinities of radicals (gas phase, 298.15 K, ±0.4 kcal/mol)

radical: anion | electron affinity (kcal/mol)
[NH]CC1C=N1: [NH-]CC1C=N1 | 22.1
N#C[C]1C=N1: N#C[C-]1C=N1 | 43.3